Effects of one substituent, computed (gas phase, 298.15 K, machine-learned potential, ±0.5 kcal/mol)

Bond dissociation enthalpy:

substituent	molecule	product	bond dissociation enthalpy (kcal/mol)
ethynyl	C#CCc1cccc(C(=O)OO)c1	C#C[CH]c1cccc(C(=O)OO)c1 + [H]	79.9
acetamido	CC(=O)NCc1cccc(C(=O)OO)c1	CC(=O)N[CH]c1cccc(C(=O)OO)c1 + [H]	82.5
formyl	O=CCc1cccc(C(=O)OO)c1	O=C[CH]c1cccc(C(=O)OO)c1 + [H]	83.0
acetoxy	CC(=O)OCc1cccc(C(=O)OO)c1	CC(=O)O[CH]c1cccc(C(=O)OO)c1 + [H]	86.4
fluoro	O=C(OO)c1cccc(CF)c1	O=C(OO)c1cccc([CH]F)c1 + [H]	87.8
nitro	O=C(OO)c1cccc(C[N+](=O)[O-])c1	O=C(OO)c1cccc([CH][N+](=O)[O-])c1 + [H]	88.7
H	Cc1cccc(C(=O)OO)c1	[CH2]c1cccc(C(=O)OO)c1 + [H]	90.1
tert-butyl	CC(C)(C)Cc1cccc(C(=O)OO)c1	CC(C)(C)[CH]c1cccc(C(=O)OO)c1 + [H]	91.8

substituent	molecule	product	bond dissociation enthalpy (kcal/mol)
nitro	CC(C)CC(=O)c1cccc([N+](=O)[O-])c1	CC(C)[CH]C(=O)c1cccc([N+](=O)[O-])c1 + [H]	91.7
bromo	CC(C)CC(=O)c1cccc(Br)c1	CC(C)[CH]C(=O)c1cccc(Br)c1 + [H]	91.9
acetamido	CC(=O)Nc1cccc(C(=O)CC(C)C)c1	CC(=O)Nc1cccc(C(=O)[CH]C(C)C)c1 + [H]	92.0
hydroxymethyl	CC(C)CC(=O)c1cccc(CO)c1	CC(C)[CH]C(=O)c1cccc(CO)c1 + [H]	92.0
acetoxy	CC(=O)Oc1cccc(C(=O)CC(C)C)c1	CC(=O)Oc1cccc(C(=O)[CH]C(C)C)c1 + [H]	92.0
vinyl	C=Cc1cccc(C(=O)CC(C)C)c1	C=Cc1cccc(C(=O)[CH]C(C)C)c1 + [H]	92.0
methylthio	CSc1cccc(C(=O)CC(C)C)c1	CSc1cccc(C(=O)[CH]C(C)C)c1 + [H]	92.0
aminomethyl	CC(C)CC(=O)c1cccc(CN)c1	CC(C)[CH]C(=O)c1cccc(CN)c1 + [H]	92.0
carboxy	CC(C)CC(=O)c1cccc(C(=O)O)c1	CC(C)[CH]C(=O)c1cccc(C(=O)O)c1 + [H]	92.0
methoxy	COc1cccc(C(=O)CC(C)C)c1	COc1cccc(C(=O)[CH]C(C)C)c1 + [H]	92.0
isopropyl	CC(C)CC(=O)c1cccc(C(C)C)c1	CC(C)[CH]C(=O)c1cccc(C(C)C)c1 + [H]	92.0
ethynyl	C#Cc1cccc(C(=O)CC(C)C)c1	C#Cc1cccc(C(=O)[CH]C(C)C)c1 + [H]	92.2

Deprotonation enthalpy:

substituent	molecule	product	deprotonation enthalpy (kcal/mol)
nitro	CC(CC[N+](=O)[O-])C(F)(F)F	CC(C[CH-][N+](=O)[O-])C(F)(F)F	346.9
formyl	CC(CCC=O)C(F)(F)F	CC(C[CH-]C=O)C(F)(F)F	354.6
acetyl	CC(=O)CCC(C)C(F)(F)F	CC(=O)[CH-]CC(C)C(F)(F)F	357.6
methylsulfonyl	CC(CCS(C)(=O)=O)C(F)(F)F	CC(C[CH-]S(C)(=O)=O)C(F)(F)F	359.3
carboxy	CC(CCC(=O)O)C(F)(F)F	CC(C[CH-]C(=O)O)C(F)(F)F	359.5
methoxycarbonyl	COC(=O)CCC(C)C(F)(F)F	COC(=O)[CH-]CC(C)C(F)(F)F	362.6
cyano	CC(CCC#N)C(F)(F)F	CC(C[CH-]C#N)C(F)(F)F	365.5
carbamoyl	CC(CCC(N)=O)C(F)(F)F	CC(C[CH-]C(N)=O)C(F)(F)F	365.8